**Vibrations, calculated (isolated molecules, harmonic)**

**C[C@]1([Si](C)(C)C)[C@H](C(=O)Br)[C@@](C)(O)S[C@H]1OCF, C11H20BrFO3SSi**

Frequencies (harmonic, cm-1): 14, 39, 53, 57, 64, 96, 119, 133, 146, 148, 157, 167, 180, 192, 200, 211, 222, 233, 240, 254, 261, 279, 287, 296, 312, 337, 350, 363, 374, 418, 430, 475, 496, 539, 582, 616, 634, 688, 695, 699, 706, 725, 769, 774, 798, 801, 848, 865, 872, 874, 920, 933, 969, 998, 1026, 1038, 1082, 1110, 1126, 1156, 1157, 1180, 1188, 1208, 1263, 1288, 1293, 1300, 1303, 1306, 1344, 1362, 1388, 1417, 1432, 1444, 1458, 1461, 1465, 1470, 1474, 1482, 1484, 1500, 1504, 1521, 1536, 1840, 3028, 3029, 3030, 3040, 3056, 3058, 3082, 3098, 3103, 3104, 3106, 3107, 3119, 3124, 3134, 3137, 3148, 3155, 3166, 3808
Zero-point energy: 790 kJ/mol
Entropy at 298.15 K (vibrations below 60 cm^-1 counted as 60): 659.2 J/(mol K)
Rotational constants (GHz): 0.367, 0.231, 0.186

**C[C@]1([Si](C)(C)C)[C@@H](OCF)S[C@](C)(O)[C@H]1C(=O)Br, C11H20BrFO3SSi**

Frequencies (harmonic, cm-1): 34, 44, 51, 53, 76, 101, 120, 139, 146, 158, 160, 164, 171, 178, 194, 214, 216, 224, 238, 246, 254, 266, 287, 299, 302, 331, 339, 351, 388, 408, 420, 476, 495, 537, 606, 610, 634, 662, 692, 697, 702, 716, 750, 770, 782, 820, 865, 870, 874, 894, 925, 938, 960, 998, 1020, 1036, 1069, 1114, 1124, 1148, 1163, 1164, 1191, 1204, 1242, 1288, 1290, 1297, 1300, 1302, 1346, 1355, 1380, 1416, 1419, 1440, 1458, 1463, 1464, 1471, 1474, 1481, 1494, 1502, 1507, 1511, 1537, 1867, 3025, 3030, 3032, 3039, 3047, 3059, 3077, 3103, 3108, 3111, 3113, 3117, 3120, 3122, 3126, 3138, 3148, 3154, 3161, 3816
Zero-point energy: 790 kJ/mol
Entropy at 298.15 K (vibrations below 60 cm^-1 counted as 60): 659.6 J/(mol K)
Rotational constants (GHz): 0.350, 0.247, 0.197

**C/C(CCN)=C(/S)c1c(N)c(C)c2nc(F)cnc2c1N, C14H18FN5S**

Frequencies (harmonic, cm-1): 38, 47, 74, 74, 100, 109, 122, 145, 148, 156, 161, 178, 194, 203, 234, 242, 271, 303, 314, 328, 333, 363, 381, 399, 406, 430, 442, 448, 460, 472, 495, 511, 512, 545, 597, 615, 650, 662, 674, 676, 700, 725, 745, 765, 818, 844, 868, 888, 909, 913, 947, 962, 992, 1005, 1023, 1046, 1060, 1077, 1093, 1102, 1150, 1167, 1184, 1194, 1216, 1262, 1267, 1276, 1296, 1323, 1353, 1376, 1388, 1404, 1414, 1423, 1446, 1457, 1484, 1486, 1495, 1501, 1507, 1514, 1526, 1540, 1599, 1629, 1645, 1647, 1659, 1680, 1692, 2704, 3007, 3012, 3026, 3036, 3064, 3070, 3084, 3090, 3136, 3154, 3201, 3473, 3487, 3554, 3574, 3671, 3683
Zero-point energy: 821 kJ/mol
Entropy at 298.15 K (vibrations below 60 cm^-1 counted as 60): 620.1 J/(mol K)
Rotational constants (GHz): 0.625, 0.164, 0.145

**N#CC[C@H](C=O)CCCO, C7H11NO2**

Frequencies (harmonic, cm-1): 37, 48, 77, 118, 132, 172, 202, 236, 250, 289, 345, 371, 444, 530, 559, 660, 762, 808, 884, 898, 940, 967, 1002, 1012, 1088, 1115, 1116, 1154, 1188, 1229, 1253, 1285, 1302, 1323, 1344, 1351, 1400, 1413, 1425, 1457, 1474, 1486, 1505, 1530, 1777, 2297, 2937, 3010, 3024, 3030, 3051, 3058, 3078, 3082, 3102, 3125, 3860
Zero-point energy: 458 kJ/mol
Entropy at 298.15 K (vibrations below 60 cm^-1 counted as 60): 443.2 J/(mol K)
Rotational constants (GHz): 1.458, 0.887, 0.609

**O=C[C@]1(C(=O)O)[C@H](B(O)O)C[C@H]2CC[C@H]2[C@H]1F, C10H14BFO5**

Frequencies (harmonic, cm-1): 46, 58, 73, 83, 88, 150, 153, 175, 201, 217, 227, 260, 291, 300, 321, 372, 418, 428, 466, 490, 517, 560, 612, 616, 644, 668, 690, 714, 735, 749, 763, 768, 842, 873, 902, 922, 946, 959, 975, 998, 1019, 1039, 1064, 1078, 1090, 1092, 1125, 1143, 1158, 1181, 1200, 1214, 1235, 1252, 1256, 1270, 1277, 1300, 1340, 1355, 1360, 1366, 1380, 1384, 1399, 1404, 1425, 1440, 1486, 1487, 1508, 1774, 1805, 2931, 3029, 3037, 3058, 3069, 3077, 3078, 3098, 3113, 3126, 3145, 3761, 3767, 3846
Zero-point energy: 648 kJ/mol
Entropy at 298.15 K (vibrations below 60 cm^-1 counted as 60): 525.5 J/(mol K)
Rotational constants (GHz): 0.628, 0.452, 0.371

**O=[N+]([O-])c1cc2cccc([N+](=O)[O-])c2[nH]1, C8H5N3O4**

Frequencies (harmonic, cm-1): 63, 73, 104, 127, 149, 239, 271, 281, 347, 371, 411, 477, 517, 556, 574, 574, 637, 645, 652, 740, 752, 765, 802, 816, 836, 848, 886, 944, 993, 998, 1006, 1080, 1124, 1174, 1192, 1230, 1320, 1346, 1356, 1389, 1409, 1469, 1472, 1527, 1577, 1590, 1603, 1620, 1688, 3198, 3214, 3232, 3282, 3652
Zero-point energy: 354 kJ/mol
Entropy at 298.15 K (vibrations below 60 cm^-1 counted as 60): 443.3 J/(mol K)
Rotational constants (GHz): 1.108, 0.443, 0.316